Molecules relaxed and distorted: calculated positions (Å); atoms in the order of the SMILES, hydrogens last

C[S@](=O)/C=C/[C@@H](O)CCl

8.851 eV higher:
{"atoms": ["C", "S", "O", "C", "C", "C", "O", "C", "Cl", "H", "H", "H", "H", "H", "H", "H", "H", "H"],
 "positions": [[0.236, 1.537, -2.792], [1.822, 1.342, -1.417], [2.316, 0.254, -1.727], [0.503, 0.906, -0.161], [0.65, -0.214, 0.291], [-0.242, -0.533, 1.697], [-0.953, 0.28, 2.002], [-0.835, -1.98, 1.3], [-1.698, -2.571, 2.5], [-0.145, 0.408, -3.04], [-0.285, 2.444, -2.3], [0.873, 1.929, -3.634], [-0.191, 1.646, 0.3], [1.451, -0.81, 0.143], [0.559, -0.995, 2.41], [-1.669, -0.065, 2.599], [-1.639, -1.638, 0.268], [-0.097, -2.745, 0.883]]}

Relaxed:
{"atoms": ["C", "S", "O", "C", "C", "C", "O", "C", "Cl", "H", "H", "H", "H", "H", "H", "H", "H", "H"],
 "positions": [[0.349, 1.659, -2.652], [1.621, 1.464, -1.395], [2.4, 0.258, -1.754], [0.511, 1.007, -0.092], [0.656, -0.181, 0.485], [-0.194, -0.661, 1.618], [-1.118, 0.345, 1.962], [-0.901, -1.94, 1.198], [-1.881, -2.569, 2.553], [-0.139, 0.696, -2.791], [-0.362, 2.419, -2.331], [0.849, 1.973, -3.564], [-0.21, 1.745, 0.233], [1.426, -0.849, 0.113], [0.455, -0.893, 2.471], [-1.692, -0.014, 2.645], [-1.58, -1.745, 0.373], [-0.189, -2.715, 0.927]]}

CC(=O)NCC[C@H](Cl)c1ccccc1

Relaxed:
{"atoms": ["C", "C", "O", "N", "C", "C", "C", "Cl", "C", "C", "C", "C", "C", "C", "H", "H", "H", "H", "H", "H", "H", "H", "H", "H", "H", "H", "H", "H"],
 "positions": [[-0.275, 1.97, 3.827], [0.424, 0.835, 3.121], [1.629, 0.832, 2.934], [-0.367, -0.189, 2.711], [0.189, -1.347, 2.039], [0.519, -1.083, 0.575], [-0.644, -0.537, -0.235], [-2.051, -1.674, -0.134], [-0.291, -0.279, -1.67], [0.078, -1.321, -2.522], [0.44, -1.057, -3.836], [0.44, 0.252, -4.313], [0.074, 1.293, -3.469], [-0.292, 1.026, -2.153], [0.107, 2.031, 4.844], [-0.024, 2.899, 3.322], [-1.357, 1.855, 3.858], [-1.355, -0.145, 2.877], [1.102, -1.635, 2.558], [-0.531, -2.156, 2.124], [1.323, -0.346, 0.52], [0.883, -2.005, 0.118], [-1.009, 0.382, 0.218], [0.064, -2.339, -2.159], [0.72, -1.87, -4.49], [0.718, 0.456, -5.337], [0.066, 2.31, -3.834], [-0.582, 1.837, -1.499]]}

7.795 eV higher:
{"atoms": ["C", "C", "O", "N", "C", "C", "C", "Cl", "C", "C", "C", "C", "C", "C", "H", "H", "H", "H", "H", "H", "H", "H", "H", "H", "H", "H", "H", "H"],
 "positions": [[-0.246, 1.907, 3.735], [0.422, 0.809, 3.097], [1.643, 0.793, 2.804], [-0.314, -0.117, 2.693], [0.309, -1.338, 2.015], [0.55, -1.127, 0.651], [-0.705, -0.422, -0.238], [-1.902, -1.685, -0.114], [-0.085, -0.234, -1.696], [0.114, -1.375, -2.542], [0.384, -1.237, -3.925], [0.393, 0.192, -4.325], [0.062, 1.368, -3.489], [-0.187, 1.012, -2.143], [0.188, 2.02, 4.963], [-0.184, 2.891, 3.352], [-1.26, 1.828, 3.786], [-1.363, -0.126, 2.966], [1.05, -1.561, 2.514], [-0.569, -2.145, 2.115], [1.382, -0.378, 0.524], [0.881, -1.998, 0.142], [-1.08, 0.277, 0.324], [0.13, -2.452, -2.131], [0.734, -1.835, -4.379], [0.732, 0.513, -5.431], [-0.005, 2.167, -3.908], [-0.622, 1.906, -1.452]]}

C=CC[SiH2]OCc1ccc([N+](=O)[O-])cc1

Relaxed:
{"atoms": ["C", "C", "C", "Si", "O", "C", "C", "C", "C", "C", "N", "O", "O", "C", "C", "H", "H", "H", "H", "H", "H", "H", "H", "H", "H", "H", "H", "H"],
 "positions": [[0.672, 1.555, 1.503], [1.957, 1.241, 1.332], [2.523, -0.142, 1.416], [3.129, -0.787, -0.232], [1.907, -1.171, -1.26], [1.029, -0.215, -1.815], [-0.335, -0.255, -1.175], [-0.73, -1.329, -0.384], [-1.987, -1.344, 0.207], [-2.837, -0.274, -0.015], [-4.166, -0.28, 0.608], [-4.914, 0.652, 0.356], [-4.444, -1.217, 1.343], [-2.476, 0.806, -0.809], [-1.216, 0.806, -1.385], [0.328, 2.575, 1.409], [-0.065, 0.8, 1.745], [2.661, 2.033, 1.09], [1.784, -0.837, 1.823], [3.386, -0.156, 2.09], [3.979, 0.257, -0.851], [3.882, -2.038, -0.052], [0.935, -0.431, -2.881], [1.434, 0.798, -1.72], [-0.046, -2.149, -0.227], [-2.313, -2.164, 0.828], [-3.169, 1.619, -0.953], [-0.909, 1.649, -1.991]]}

1.149 eV higher:
{"atoms": ["C", "C", "C", "Si", "O", "C", "C", "C", "C", "C", "N", "O", "O", "C", "C", "H", "H", "H", "H", "H", "H", "H", "H", "H", "H", "H", "H", "H"],
 "positions": [[0.672, 1.555, 1.503], [1.957, 1.241, 1.332], [2.523, -0.142, 1.416], [3.129, -0.787, -0.232], [1.907, -1.171, -1.26], [1.029, -0.215, -1.815], [-0.335, -0.255, -1.175], [-0.73, -1.329, -0.384], [-1.987, -1.344, 0.207], [-2.736, -0.403, 0.012], [-4.166, -0.28, 0.608], [-4.914, 0.652, 0.356], [-4.444, -1.217, 1.343], [-2.476, 0.806, -0.809], [-1.216, 0.806, -1.385], [0.328, 2.575, 1.409], [-0.065, 0.8, 1.745], [2.661, 2.033, 1.09], [1.784, -0.837, 1.823], [3.386, -0.156, 2.09], [3.979, 0.257, -0.851], [3.882, -2.038, -0.052], [0.935, -0.431, -2.881], [1.434, 0.798, -1.72], [-0.046, -2.149, -0.227], [-2.313, -2.164, 0.828], [-3.169, 1.619, -0.953], [-0.909, 1.649, -1.991]]}

C=C(C)/C=C(/C)C(=O)O

1.196 eV higher:
{"atoms": ["C", "C", "C", "C", "C", "C", "C", "O", "O", "H", "H", "H", "H", "H", "H", "H", "H", "H", "H"],
 "positions": [[0.025, 2.172, -1.691], [-0.353, 1.145, -0.926], [-1.818, 0.699, -0.858], [0.746, 0.441, -0.192], [0.735, -0.64, 0.533], [1.947, -1.006, 1.308], [-0.405, -1.426, 0.67], [-1.022, -2.065, -0.231], [-0.647, -1.702, 2.052], [1.073, 2.566, -1.876], [-0.767, 2.688, -2.399], [-2.455, 1.49, -1.266], [-2.097, 0.611, 0.137], [-1.99, -0.182, -1.363], [1.701, 1.005, -0.309], [1.787, -0.942, 2.399], [2.765, -0.301, 1.082], [2.25, -2.05, 1.096], [-1.47, -2.396, 1.997]]}

Relaxed:
{"atoms": ["C", "C", "C", "C", "C", "C", "C", "O", "O", "H", "H", "H", "H", "H", "H", "H", "H", "H", "H"],
 "positions": [[0.002, 2.188, -1.777], [-0.34, 1.152, -0.991], [-1.776, 0.74, -0.855], [0.733, 0.498, -0.239], [0.731, -0.601, 0.534], [1.949, -1.017, 1.312], [-0.429, -1.522, 0.679], [-1.023, -2.068, -0.215], [-0.718, -1.755, 1.979], [1.032, 2.504, -1.868], [-0.74, 2.729, -2.344], [-2.419, 1.483, -1.321], [-2.058, 0.654, 0.195], [-1.958, -0.227, -1.318], [1.681, 1.025, -0.292], [1.742, -1.002, 2.382], [2.779, -0.346, 1.104], [2.252, -2.033, 1.054], [-1.437, -2.399, 1.98]]}